Enthalpies of isomers, calculated (isolated molecules, 298.15 K)

C6H7BrO3 (±0.8 kJ/mol)

isomer: enthalpy above the lowest of these (kJ/mol)
CC(=O)C(=O)/C=C\[C@H](O)Br: 0
CC(=O)C(=O)/C=C/[C@H](O)Br: 1

C9H18O4S (±3 kJ/mol)

CC(C)CC(=O)O[C@H](C)CS(C)(=O)=O: 0
CC(C)(C)[C@H]1CO[C@H](OS(C)(=O)=O)C1: 38
CO[C@H]1CC[C@@H](OC)[C@H](S(C)(=O)=O)C1: 120

C14H25NS (±1.1 kJ/mol)

C[C@H](C1CCCC1)[C@H]1N[C@H]2CCCC[C@H]2S1: 0
C[C@H](C1CCCC1)[C@H]1N[C@@H]2CCCC[C@@H]2S1: 5
C[C@H](C1CCCC1)[C@H]1N[C@@H]2CCCC[C@H]2S1: 6
C[C@H](C1CCCC1)[C@@H]1N[C@H]2CCCC[C@H]2S1: 8